## Calculated reaction energies (gas phase, 298.15 K, ±3 kJ/mol)

reaction: type; heat of reaction (kJ/mol); ΔG (kJ/mol)
N#CCC=NCC(F)(F)F + C ⇌ CC(F)(F)F + CN=CCC#N: exchange of groups with methane; -2.9; -9.5
N#CCC=NCC(F)(F)F + O ⇌ NC(=O)CC=NCC(F)(F)F: addition of water to the C≡N bond; -85.9; -37.2
N#CCC=NCC1CC1 + ClCl ⇌ N#CCC=NC(Cl)C1CC1 + Cl: chlorination of a saturated carbon; -126.9; -124.4
N#CCC=NCC1CC1 + [H][H] ⇌ CCCCN=CCC#N: opening of the three-membered ring with hydrogen; -148.8; -115.4
N#CCC=NCCC#N + C ⇌ CC#N + CC=NCCC#N: exchange of groups with methane; -5.5; -11.0
N#CCC=NCCC#N + ClCl ⇌ N#CCC=NCC(Cl)C#N + Cl: chlorination of a saturated carbon; -96.4; -94.5
N#CCC=NCCC(=O)O + [H][H] ⇌ N#CCCNCCC(=O)O: hydrogenation of the C=N bond; -92.5; -56.2
N#CCC=NCCC(=O)O + C ⇌ C=NCCC(=O)O + CCC#N: exchange of groups with methane; 26.0; 17.4
N#CCCN=CC1CCC1 + [H][H] ⇌ CCCCC=NCCC#N: opening of the four-membered ring with hydrogen; -141.8; -112.7
N#CCCN=CC1CCC1 + O ⇌ NC(=O)CCN=CC1CCC1: addition of water to the C≡N bond; -76.5; -28.4
N#CCCN=C[N+](=O)[O-] + ClCl ⇌ N#CC(Cl)CN=C[N+](=O)[O-] + Cl: chlorination of a saturated carbon; -95.2; -93.0
N#CCCN=C[N+](=O)[O-] + C ⇌ C#N + CCCN=C[N+](=O)[O-]: exchange of groups with methane; 32.5; 29.6
N#CCN=CC(=O)O + CN ⇌ CNC(=O)C=NCC#N + O: condensation of the acid with methylamine; -46.9; -45.8
N#CCN=CC(=O)O + ClCl ⇌ N#CC(Cl)N=CC(=O)O + Cl: chlorination of a saturated carbon; -93.4; -91.3
N#CCN=CCF + ClCl ⇌ N#CC(Cl)N=CCF + Cl: chlorination of a saturated carbon; -107.0; -105.1
N#CCN=CCF + ClCl ⇌ N#CCN=CC(F)Cl + Cl: chlorination of a saturated carbon; -122.9; -119.8